# Conformers of O=C(O)c1ccc2ccc([N+](=O)[O-])cc2n1, calculated (isolated molecules, atoms numbered as in the SMILES, hydrogens last, ±0.4 kJ/mol)

conformer	shape	relative energy (kJ/mol)
1	O1-C2-O3-H17 -180°; O1-C2-C4-C5 0°; C9-C10-N11-O12 0°; hydrogen bond O3-H···N16 2.00 Å	0.0
2	O1-C2-O3-H17 0°; O1-C2-C4-C5 0°; C9-C10-N11-O12 0°	12.8
3	O1-C2-O3-H17 0°; O1-C2-C4-C5 180°; C9-C10-N11-O12 0°	19.8